Computed tautomers (isolated molecules, 298.15 K, ±0.03 eV)

| tautomer A | tautomer B | ΔH (A to B) (eV) | ΔG (A to B) (eV) |
| --- | --- | --- | --- |
| CC(O)=c1ccc2cccc(=C(C)C)c2c1 | CC(=O)c1ccc2cccc(C(C)C)c2c1 | -1.834 | -1.794 |
| C=C(O)C1C=Cc2cccc(=C(C)C)c2=C1 | CC(=O)c1ccc2cccc(C(C)C)c2c1 | -2.425 | -2.394 |
| CC(=O)C1C=Cc2cccc(=C(C)C)c2=C1 | CC(=O)c1ccc2cccc(C(C)C)c2c1 | -1.925 | -1.878 |
| C=C(O)c1ccc2cccc(C(C)C)c2c1 | CC(=O)c1ccc2cccc(C(C)C)c2c1 | -0.534 | -0.549 |
| C=C(O)c1ccc2cccc(C(N)=O)c2c1 | CC(=O)c1ccc2cccc(C(N)=O)c2c1 | -0.564 | -0.578 |
| C=C(O)c1ccc2cccc(C(=N)O)c2c1 | CC(=O)c1ccc2cccc(C(N)=O)c2c1 | -1.066 | -1.095 |
| CC(=O)c1ccc2cccc(C(=N)O)c2c1 | CC(=O)c1ccc2cccc(C(N)=O)c2c1 | -0.532 | -0.545 |
| C=C(O)C1C=Cc2cccc(=C)c2=C1 | CC(=O)c1ccc2cccc(C)c2c1 | -2.520 | -2.500 |
| C=c1cccc2ccc(=C(C)O)cc12 | CC(=O)c1ccc2cccc(C)c2c1 | -1.882 | -1.865 |
| C=C(O)c1ccc2cccc(C)c2c1 | CC(=O)c1ccc2cccc(C)c2c1 | -0.533 | -0.550 |
| C=c1cccc2c1=CC(C(C)=O)C=C2 | CC(=O)c1ccc2cccc(C)c2c1 | -2.010 | -1.986 |